**Conformers of C=C[C@H]1NC(=O)[C@H]1C#N, calculated (isolated molecules, atoms numbered as in the SMILES, hydrogens last, ±0.1 kcal/mol)**

conformer: shape, energy above the lowest (kcal/mol)
- 1: C1-C2-C3-N4 130°, 0.00
- 2: C1-C2-C3-N4 -2°, 0.53